**Computed electron affinities of radicals (isolated molecules, 298.15 K, ±0.5 kcal/mol)**

radical: anion | electron affinity (kcal/mol)
CNC(=O)[C](N)CN: CNC(=O)[C-](N)CN | 21.4
CNC(=O)C([NH])CN: CNC(=O)C([NH-])CN | 39.3
C[N]C(=O)C(N)CN: C[N-]C(=O)C(N)CN | 68.1